## Electron affinities of radicals, calculated (isolated molecules, 298.15 K, from a machine-learned potential, ±3 kJ/mol)

| radical | anion | electron affinity (kJ/mol) |
| --- | --- | --- |
| FC(F)c1ocnc1SCC1=NN=N[N]1 | FC(F)c1ocnc1SCc1nnn[n-]1 | 429 |